# Conformers, computed (isolated molecules, atoms numbered as in the SMILES, hydrogens last, from a machine-learned potential, ±0.4 kJ/mol)

## C=CC(C=C)OC(=O)CC#CC

| conformer | shape | relative energy (kJ/mol) |
| --- | --- | --- |
| 1 | C1-C2-C3-C4 -122°; C2-C3-C4-C5 -123°; C2-C3-O6-C7 149°; C3-O6-C7-O8 0°; O6-C7-C9-C10 49° | 0.00 |
| 2 | C1-C2-C3-C4 -118°; C2-C3-C4-C5 -125°; C2-C3-O6-C7 153°; C3-O6-C7-O8 -3°; O6-C7-C9-C10 177° | 1.28 |
| 3 | C1-C2-C3-C4 -123°; C2-C3-C4-C5 -119°; C2-C3-O6-C7 -86°; C3-O6-C7-O8 -3°; O6-C7-C9-C10 172° | 1.29 |
| 4 | C1-C2-C3-C4 -122°; C2-C3-C4-C5 -117°; C2-C3-O6-C7 -85°; C3-O6-C7-O8 -4°; O6-C7-C9-C10 -58° | 1.49 |
| 5 | C1-C2-C3-C4 -123°; C2-C3-C4-C5 -118°; C2-C3-O6-C7 -85°; C3-O6-C7-O8 -6°; O6-C7-C9-C10 -74° | 1.55 |

## C=CC(C=C)OC(=O)CC(C)(C)C

| conformer | shape | relative energy (kJ/mol) |
| --- | --- | --- |
| 1 | C1-C2-C3-C4 -120°; C2-C3-C4-C5 -124°; C2-C3-O6-C7 153°; C3-O6-C7-O8 -5°; O6-C7-C9-C10 -102° | 0.00 |
| 2 | C1-C2-C3-C4 -129°; C2-C3-C4-C5 19°; C2-C3-O6-C7 -86°; C3-O6-C7-O8 -4°; O6-C7-C9-C10 -101° | 0.82 |
| 3 | C1-C2-C3-C4 -132°; C2-C3-C4-C5 118°; C2-C3-O6-C7 -84°; C3-O6-C7-O8 -4°; O6-C7-C9-C10 -97° | 1.32 |
| 4 | C1-C2-C3-C4 -123°; C2-C3-C4-C5 -120°; C2-C3-O6-C7 -87°; C3-O6-C7-O8 -5°; O6-C7-C9-C10 143° | 3.58 |

## C=CC(C=C)OC(=O)CC(C)C

| conformer | shape | relative energy (kJ/mol) |
| --- | --- | --- |
| 1 | C1-C2-C3-C4 -123°; C2-C3-C4-C5 -119°; C2-C3-O6-C7 -88°; C3-O6-C7-O8 -2°; O6-C7-C9-C10 -162° | 0.00 |
| 2 | C1-C2-C3-C4 118°; C2-C3-C4-C5 -128°; C2-C3-O6-C7 153°; C3-O6-C7-O8 -3°; O6-C7-C9-C10 -130° | 0.92 |
| 3 | C1-C2-C3-C4 118°; C2-C3-C4-C5 -132°; C2-C3-O6-C7 153°; C3-O6-C7-O8 -5°; O6-C7-C9-C10 -68° | 1.19 |
| 4 | C1-C2-C3-C4 -118°; C2-C3-C4-C5 10°; C2-C3-O6-C7 155°; C3-O6-C7-O8 -2°; O6-C7-C9-C10 156° | 2.28 |
| 5 | C1-C2-C3-C4 -118°; C2-C3-C4-C5 12°; C2-C3-O6-C7 156°; C3-O6-C7-O8 -1°; O6-C7-C9-C10 -63° | 2.59 |

## C=CC(C=C)OC(=O)CCN

| conformer | shape | relative energy (kJ/mol) |
| --- | --- | --- |
| 1 | C1-C2-C3-C4 -119°; C2-C3-C4-C5 129°; C2-C3-O6-C7 -153°; C3-O6-C7-O8 4°; O6-C7-C9-C10 -177° | 0.00 |
| 2 | C1-C2-C3-C4 -113°; C2-C3-C4-C5 -115°; C2-C3-O6-C7 -148°; C3-O6-C7-O8 2°; O6-C7-C9-C10 -176° | 0.42 |
| 3 | C1-C2-C3-C4 10°; C2-C3-C4-C5 -118°; C2-C3-O6-C7 -82°; C3-O6-C7-O8 0°; O6-C7-C9-C10 -180° | 1.35 |
| 4 | C1-C2-C3-C4 18°; C2-C3-C4-C5 -126°; C2-C3-O6-C7 151°; C3-O6-C7-O8 -4°; O6-C7-C9-C10 171° | 2.28 |
| 5 | C1-C2-C3-C4 129°; C2-C3-C4-C5 -116°; C2-C3-O6-C7 86°; C3-O6-C7-O8 2°; O6-C7-C9-C10 175° | 2.28 |

## C=CC(C=C)OC(=O)CCO

| conformer | shape | relative energy (kJ/mol) |
| --- | --- | --- |
| 1 | C1-C2-C3-C4 -123°; C2-C3-C4-C5 -120°; C2-C3-O6-C7 -86°; C3-O6-C7-O8 -2°; O6-C7-C9-C10 -172°; hydrogen bond O11-H···O8 2.15 Å | 0.00 |
| 2 | C1-C2-C3-C4 -128°; C2-C3-C4-C5 117°; C2-C3-O6-C7 -86°; C3-O6-C7-O8 -2°; O6-C7-C9-C10 -173°; hydrogen bond O11-H···O8 2.15 Å | 0.77 |
| 3 | C1-C2-C3-C4 6°; C2-C3-C4-C5 -113°; C2-C3-O6-C7 -147°; C3-O6-C7-O8 2°; O6-C7-C9-C10 173°; hydrogen bond O11-H···O8 2.15 Å | 3.41 |
| 4 | C1-C2-C3-C4 -124°; C2-C3-C4-C5 -110°; C2-C3-O6-C7 -85°; C3-O6-C7-O8 -2°; O6-C7-C9-C10 18° | 8.69 |

## C=CC(C=C)OC(=O)CCc1ccccc1

| conformer | shape | relative energy (kJ/mol) |
| --- | --- | --- |
| 1 | C1-C2-C3-C4 -122°; C2-C3-C4-C5 -128°; C2-C3-O6-C7 -100°; C3-O6-C7-O8 0°; O6-C7-C9-C10 113° | 0.00 |
| 2 | C1-C2-C3-C4 -121°; C2-C3-C4-C5 16°; C2-C3-O6-C7 -85°; C3-O6-C7-O8 -4°; O6-C7-C9-C10 -127° | 2.00 |
| 3 | C1-C2-C3-C4 -115°; C2-C3-C4-C5 18°; C2-C3-O6-C7 -152°; C3-O6-C7-O8 2°; O6-C7-C9-C10 135° | 2.62 |
| 4 | C1-C2-C3-C4 -120°; C2-C3-C4-C5 132°; C2-C3-O6-C7 -149°; C3-O6-C7-O8 -1°; O6-C7-C9-C10 -116° | 4.40 |
| 5 | C1-C2-C3-C4 129°; C2-C3-C4-C5 -120°; C2-C3-O6-C7 88°; C3-O6-C7-O8 0°; O6-C7-C9-C10 -49° | 4.98 |